Computed isomers (isolated molecules, 298.15 K)

C14H16N2O4 (±0.9 kcal/mol):

| isomer | enthalpy above the lowest of these (kcal/mol) |
| --- | --- |
| CC(=O)[C@]1(C(=O)O)CCC[C@H]1NC(=O)c1ccccn1 | 0.0 |
| O=C(COc1cc2cnccc2cc1CCO)NCO | 28.2 |
| Nc1[nH]c(CO)c(CO)c1C(=O)c1ccc(CO)cc1 | 36.4 |
| COc1cc(Oc2ccccc2)[nH]c1C(=O)OCCN | 50.5 |
| CC(C)(C)O[C@H](c1cccc([N+](=O)[O-])c1)c1cnco1 | 104.0 |

C12H15NO3 (±0.3 kcal/mol):

| isomer | enthalpy above the lowest of these (kcal/mol) |
| --- | --- |
| CO/C(CC=O)=N/Cc1ccc(OC)cc1 | 0.0 |
| CO/C(CC=O)=N\Cc1ccc(OC)cc1 | 4.2 |

C6H6FNO2S (±0.5 kcal/mol):

| isomer | enthalpy above the lowest of these (kcal/mol) |
| --- | --- |
| O=C(O)[C@H](F)Nc1cccs1 | 0.0 |
| CS(=O)(=O)c1ccc(F)nc1 | 11.1 |
| CS(=O)(=O)c1cccc(F)n1 | 11.2 |
| CS(=O)(=O)c1ccnc(F)c1 | 12.2 |
| CS(=O)(=O)c1ccc(F)cn1 | 17.4 |
| CS(=O)(=O)c1cncc(F)c1 | 18.4 |
| CS(=O)(=O)c1cnccc1F | 18.7 |
| CS(=O)(=O)c1ccncc1F | 20.8 |
| CS(=O)(=O)c1ncccc1F | 21.2 |
| COc1scc(F)c1/C=N/O | 62.9 |
| O=[N+]([O-])[C@H](F)Cc1cccs1 | 68.3 |
| O=[N+]([O-])C[C@H](F)c1cccs1 | 68.6 |

C13H22N4O5S2 (±1 kcal/mol):

| isomer | enthalpy above the lowest of these (kcal/mol) |
| --- | --- |
| NS(=O)(=O)[C@H]1CCCN[C@H]1C(=O)N[C@H]1C[C@@H]2CNC[C@]2(C(=O)O)S1 | 0.0 |
| CS(=O)(=O)[C@H]1[C@H](NC(=O)N[C@H]2C[C@@H]3CCN[C@@H]3[C@@H](S)N2)[C@@H]1C(=O)O | 21.2 |

C10H17N3O3 (±0.3 kcal/mol):

| isomer | enthalpy above the lowest of these (kcal/mol) |
| --- | --- |
| O=C[C@]12CC[C@H](/C=N/O)[C@@H](O)[C@@H]1CNCN2 | 0.0 |
| O=C[C@]12CC[C@H](/C=N/O)[C@@H](O)[C@H]1CNCN2 | 0.4 |
| O=C[C@]12CC[C@H](/C=N\O)[C@H](O)[C@H]1CNCN2 | 0.7 |
| O=C[C@]12CC[C@@H](/C=N/O)[C@@H](O)[C@@H]1CNCN2 | 4.5 |

C14H17N6OP (±0.3 kcal/mol):

| isomer | enthalpy above the lowest of these (kcal/mol) |
| --- | --- |
| C[P@](C/C=N/c1ccnnn1)[C@H]1Cc2ncncc2CCO1 | 0.0 |
| C[P@](C/C=N/c1ccnnn1)[C@@H]1Cc2ncncc2CCO1 | 0.3 |
| C[P@](C/C=N\c1ccnnn1)[C@@H]1Cc2ncncc2CCO1 | 2.4 |
| C[P@](C/C=N\c1ccnnn1)[C@H]1Cc2ncncc2CCO1 | 3.5 |

C10H18 (±0.2 kcal/mol):

| isomer | enthalpy above the lowest of these (kcal/mol) |
| --- | --- |
| C/C=C\[C@H]1C[C@@H]1C(C)(C)C | 0.0 |
| C/C=C/[C@H]1C[C@@H]1C(C)(C)C | 0.2 |
| C/C=C/[C@H]1C[C@H]1C(C)(C)C | 2.5 |
| C/C=C\[C@H]1C[C@H]1C(C)(C)C | 2.9 |

C13H15N5O2S (±0.9 kcal/mol):

| isomer | enthalpy above the lowest of these (kcal/mol) |
| --- | --- |
| N#CN(CCCc1ccc(S(N)(=O)=O)cc1)c1cnc[nH]1 | 0.0 |
| CSc1ccc(C(N)=O)c(NCc2ncc[nH]2)c1/C=N\O | 6.7 |
| O=C(Nc1nnnc2cscc12)[C@H]1CN[C@H]2CCCO[C@H]21 | 26.8 |
| COC(=O)c1cc(C#C[C@](C)(N(C)C)n2cncn2)sn1 | 42.0 |